## Conformers (calculated, gas phase, atoms numbered as in the SMILES, hydrogens last, ±0.4 kJ/mol)

### O=S(=O)(N[C@H]1CCCN(C(F)F)[C@@H]1Br)c1ccccc1

| conformer | shape | ΔE (kJ/mol) |
| --- | --- | --- |
| 1 | O1-S2-N4-C5 -52°; S2-N4-C5-C6 143°; C8-N9-C10-F11 -50°; O1-S2-C15-C16 20°; N4 on C5 axial; C10 on N9 equatorial; Br14 on C13 axial | 0.00 |
| 2 | O1-S2-N4-C5 -54°; S2-N4-C5-C6 139°; C8-N9-C10-F11 58°; O1-S2-C15-C16 -166°; N4 on C5 axial; C10 on N9 equatorial; Br14 on C13 axial | 2.23 |
| 3 | O1-S2-N4-C5 -179°; S2-N4-C5-C6 100°; C8-N9-C10-F11 -50°; O1-S2-C15-C16 -153°; N4 on C5 axial; C10 on N9 equatorial; Br14 on C13 axial | 6.87 |
| 4 | O1-S2-N4-C5 -47°; S2-N4-C5-C6 149°; C8-N9-C10-F11 54°; O1-S2-C15-C16 -166° | 24.54 |
| 5 | O1-S2-N4-C5 170°; S2-N4-C5-C6 162°; C8-N9-C10-F11 171°; O1-S2-C15-C16 -148° | 30.33 |

### CC(C)(C)[C@H]1C[C@@H](S)CO1

| conformer | shape | ΔE (kJ/mol) |
| --- | --- | --- |
| 1 | C1-C2-C5-C6 60°; C6-C7-S8-H24 63° | 0.00 |
| 2 | C1-C2-C5-C6 -62°; C6-C7-S8-H24 57° | 0.25 |
| 3 | C1-C2-C5-C6 58°; C6-C7-S8-H24 -178° | 0.68 |
| 4 | C1-C2-C5-C6 61°; C6-C7-S8-H24 -178° | 3.69 |
| 5 | C1-C2-C5-C6 61°; C6-C7-S8-H24 -64° | 5.46 |

### COCC1=C[C@H]1C(F)(F)F

| conformer | shape | ΔE (kJ/mol) |
| --- | --- | --- |
| 1 | C1-O2-C3-C4 -73°; O2-C3-C4-C5 -5°; C5-C6-C7-F8 151° | 0.00 |
| 2 | C1-O2-C3-C4 -178°; O2-C3-C4-C5 1°; C5-C6-C7-F8 27° | 1.30 |
| 3 | C1-O2-C3-C4 73°; O2-C3-C4-C5 3°; C5-C6-C7-F8 -90° | 1.38 |
| 4 | C1-O2-C3-C4 81°; O2-C3-C4-C5 135°; C5-C6-C7-F8 32° | 3.22 |
| 5 | C1-O2-C3-C4 177°; O2-C3-C4-C5 134°; C5-C6-C7-F8 -91° | 4.31 |